**Enthalpies of homolysis, computed (gas phase, 298.15 K, ±0.5 kcal/mol)**

C#CC(C)(C)CCC:

bond: radicals formed | enthalpy of homolysis (kcal/mol)
- C-H: [C]#CC(C)(C)CCC + hydrogen atom, [H] | 133.0
- C-C: [C]#C + CCC[C](C)C | 122.3
- C-H: C#CC([CH2])(C)CCC + hydrogen atom, [H] | 103.3
- C-H: C#CC(C)(C)CC[CH2] + hydrogen atom, [H] | 101.3
- C-H: C#CC(C)(C)[CH]CC + hydrogen atom, [H] | 100.1
- C-H: C#CC(C)(C)C[CH]C + hydrogen atom, [H] | 98.4
- C-C: C#CC([CH2])(C)C + ethyl radical, [CH2]C | 89.9
- C-C: C#CC(C)(C)C[CH2] + methyl radical, [CH3] | 89.0
- C-C: C#C[C](C)CCC + methyl radical, [CH3] | 76.5
- C-C: C#C[C](C)C + [CH2]CC | 75.9

COC(=O)C=CC=O:

- C-H: COC(=O)[C]=CC=O + hydrogen atom, [H] | 112.6
- C-H: COC(=O)C=[C]C=O + hydrogen atom, [H] | 111.0
- C-C: CO[C]=O + [CH]=CC=O | 104.7
- C-O: methoxy radical, C[O] + O=[C]C=CC=O | 101.1
- C-H: [CH2]OC(=O)C=CC=O + hydrogen atom, [H] | 99.3
- C-C: [CH]=CC(=O)OC + formyl radical, [CH]=O | 96.6
- C-O: methyl radical, [CH3] + [O]C(=O)C=CC=O | 89.5
- C-H: COC(=O)C=C[C]=O + hydrogen atom, [H] | 80.5

CS(=O)CCl:

- C-H: [CH2]S(=O)CCl + hydrogen atom, [H] | 102.0
- C-H: CS(=O)[CH]Cl + hydrogen atom, [H] | 97.5
- C-Cl: [CH2]S(C)=O + chlorine atom, [Cl] | 81.5
- C-S: methyl radical, [CH3] + O=[S]CCl | 55.5
- C-S: C[S]=O + [CH2]Cl | 49.8

CON1CCC(CO)C1:

- O-H: CON1CCC(C[O])C1 + hydrogen atom, [H] | 106.0
- C-H: CON1C[CH]C(CO)C1 + hydrogen atom, [H] | 98.8
- C-H: CON1CC[C](CO)C1 + hydrogen atom, [H] | 97.9
- C-H: [CH2]ON1CCC(CO)C1 + hydrogen atom, [H] | 97.2
- C-O: [CH2]C1CCN(OC)C1 + hydroxyl radical, [OH] | 96.8
- C-H: CON1[CH]CC(CO)C1 + hydrogen atom, [H] | 94.7
- C-H: CON1[CH]C(CO)CC1 + hydrogen atom, [H] | 93.9
- C-H: CON1CCC([CH]O)C1 + hydrogen atom, [H] | 92.7
- C-C: CON1C[CH]CC1 + [CH2]O | 86.5
- C-O: methyl radical, [CH3] + [O]N1CCC(CO)C1 | 54.1
- N-O: methoxy radical, C[O] + OCC1CC[N]C1 | 53.9

NCc1ccc(S)nn1:

- C-H: NCc1[c]cc(S)nn1 + hydrogen atom, [H] | 111.6
- C-H: NCc1c[c]c(S)nn1 + hydrogen atom, [H] | 111.3
- N-H: [NH]Cc1ccc(S)nn1 + hydrogen atom, [H] | 99.7
- C-C: [CH2]N + Sc1cc[c]nn1 | 94.6
- S-H: NCc1ccc([S])nn1 + hydrogen atom, [H] | 86.6
- C-S: NCc1cc[c]nn1 + sulfanyl radical, [SH] | 86.0
- C-H: N[CH]c1ccc(S)nn1 + hydrogen atom, [H] | 76.6
- C-N: amino radical, [NH2] + [CH2]c1ccc(S)nn1 | 75.1

Cn1cnnc1:

- C-H: Cn1[c]nnc1 + hydrogen atom, [H] | 118.5
- C-H: [CH2]n1cnnc1 + hydrogen atom, [H] | 95.5
- C-N: methyl radical, [CH3] + C1=NN=C[N]1 | 87.5

C#CCC1CC1C:

- C-H: [C]#CCC1CC1C + hydrogen atom, [H] | 133.2
- C-C: [C]#C + [CH2]C1CC1C | 121.8
- C-H: C#CCC1[CH]C1C + hydrogen atom, [H] | 109.1
- C-H: C#CC[C]1CC1C + hydrogen atom, [H] | 107.1
- C-H: C#CCC1C[C]1C + hydrogen atom, [H] | 106.2
- C-C: C#CCC1[CH]C1 + methyl radical, [CH3] | 98.7
- C-H: C#CCC1CC1[CH2] + hydrogen atom, [H] | 98.3
- C-C: C#C[CH2] + CC1[CH]C1 | 87.4
- C-H: C#C[CH]C1CC1C + hydrogen atom, [H] | 85.9

ONC1CCNC(O)C1:

- O-H: [O]C1CC(NO)CCN1 + hydrogen atom, [H] | 106.7
- C-H: ONC1[CH]C(O)NCC1 + hydrogen atom, [H] | 102.2
- C-H: ONC1[CH]CNC(O)C1 + hydrogen atom, [H] | 100.9
- N-H: ONC1CC[N]C(O)C1 + hydrogen atom, [H] | 95.7
- C-H: ON[C]1CCNC(O)C1 + hydrogen atom, [H] | 93.9
- C-H: ONC1CCN[C](O)C1 + hydrogen atom, [H] | 93.5
- C-O: ONC1C[CH]NCC1 + hydroxyl radical, [OH] | 93.3
- C-H: ONC1C[CH]NC(O)C1 + hydrogen atom, [H] | 92.3
- N-H: O[N]C1CCNC(O)C1 + hydrogen atom, [H] | 81.6
- O-H: [O]NC1CCNC(O)C1 + hydrogen atom, [H] | 75.7
- C-N: [NH]O + OC1C[CH]CCN1 | 70.7
- N-O: hydroxyl radical, [OH] + [NH]C1CCNC(O)C1 | 63.8